## Bond lengths and angles, computed (gas phase, atoms numbered as in the SMILES, hydrogens last)

### O=C(CCO)C(=O)Cc1ccccc1

| bond | length (Å) |
| --- | --- |
| O1=C2 | 1.214 |
| C2-C3 | 1.500 |
| C3-C4 | 1.517 |
| C4-O5 | 1.414 |
| C2-C6 | 1.539 |
| C6=O7 | 1.210 |
| C6-C8 | 1.507 |
| C8-C9 | 1.513 |
| C9:C10 | 1.393 |
| C10:C11 | 1.391 |
| C11:C12 | 1.390 |
| C12:C13 | 1.391 |
| C13:C14 | 1.390 |
| C14:C9 | 1.395 |
| C3-H15 | 1.093 |
| C3-H16 | 1.092 |
| C4-H17 | 1.088 |
| C4-H18 | 1.093 |
| O5-H19 | 0.961 |
| C8-H20 | 1.088 |
| C8-H21 | 1.088 |
| C10-H22 | 1.082 |
| C11-H23 | 1.081 |
| C12-H24 | 1.081 |
| C13-H25 | 1.081 |
| C14-H26 | 1.083 |

| angle | value (degrees) |
| --- | --- |
| O1-C2-C3 | 123.9 |
| O1-C2-C6 | 119.2 |
| C3-C2-C6 | 116.9 |
| C2-C3-C4 | 112.4 |
| C3-C4-O5 | 112.3 |
| C2-C6-O7 | 119.2 |
| C2-C6-C8 | 116.6 |
| O7-C6-C8 | 124.2 |
| C6-C8-C9 | 108.4 |
| C8-C9-C10 | 121.1 |
| C8-C9-C14 | 119.7 |
| C10-C9-C14 | 119.2 |
| C9-C10-C11 | 120.4 |
| C10-C11-C12 | 120.1 |

### C[C@@H]1C[C@@H]2C[C@@H](CCC[C@H]3CC[C@H]4CSCC[C@H]34)[C@@H]2C1

| bond | length (Å) |
| --- | --- |
| C1-C2 | 1.517 |
| C2-C3 | 1.537 |
| C3-C4 | 1.534 |
| C4-C5 | 1.552 |
| C5-C6 | 1.552 |
| C6-C7 | 1.518 |
| C7-C8 | 1.522 |
| C8-C9 | 1.523 |
| C9-C10 | 1.520 |
| C10-C11 | 1.545 |
| C11-C12 | 1.548 |
| C12-C13 | 1.531 |
| C13-C14 | 1.515 |
| C14-S15 | 1.811 |
| S15-C16 | 1.809 |
| C16-C17 | 1.525 |
| C17-C18 | 1.518 |
| C6-C19 | 1.545 |
| C19-C20 | 1.528 |
| C20-C2 | 1.530 |
| C19-C4 | 1.557 |
| C18-C10 | 1.527 |
| C18-C13 | 1.527 |
| C1-H21 | 1.092 |
| C1-H22 | 1.090 |
| C1-H23 | 1.090 |
| C2-H24 | 1.095 |
| C3-H25 | 1.090 |
| C3-H26 | 1.094 |
| C4-H27 | 1.088 |
| C5-H28 | 1.090 |
| C5-H29 | 1.090 |
| C6-H30 | 1.093 |
| C7-H31 | 1.096 |
| C7-H32 | 1.095 |
| C8-H33 | 1.095 |
| C8-H34 | 1.093 |
| C9-H35 | 1.094 |
| C9-H36 | 1.096 |
| C10-H37 | 1.097 |
| C11-H38 | 1.089 |
| C11-H39 | 1.092 |
| C12-H40 | 1.092 |
| C12-H41 | 1.089 |
| C13-H42 | 1.095 |
| C14-H43 | 1.090 |
| C14-H44 | 1.093 |
| C16-H45 | 1.089 |
| C16-H46 | 1.092 |
| C17-H47 | 1.093 |
| C17-H48 | 1.093 |
| C18-H49 | 1.101 |
| C19-H50 | 1.091 |
| C20-H51 | 1.090 |
| C20-H52 | 1.096 |

| angle | value (degrees) |
| --- | --- |
| C1-C2-C3 | 114.1 |
| C1-C2-C20 | 114.6 |
| C3-C2-C20 | 102.9 |
| C2-C3-C4 | 104.9 |
| C3-C4-C5 | 118.6 |
| C3-C4-C19 | 107.4 |
| C5-C4-C19 | 88.4 |
| C4-C5-C6 | 89.8 |
| C5-C6-C7 | 113.3 |
| C5-C6-C19 | 88.8 |
| C7-C6-C19 | 113.5 |
| C6-C7-C8 | 113.1 |
| C7-C8-C9 | 112.9 |
| C8-C9-C10 | 113.4 |

### CCC[C@@H](O)[C@H](O)NC(C)=O

| bond | length (Å) |
| --- | --- |
| C1-C2 | 1.521 |
| C2-C3 | 1.522 |
| C3-C4 | 1.518 |
| C4-O5 | 1.423 |
| C4-C6 | 1.519 |
| C6-O7 | 1.410 |
| C6-N8 | 1.446 |
| N8-C9 | 1.358 |
| C9-C10 | 1.505 |
| C9=O11 | 1.224 |
| C1-H12 | 1.090 |
| C1-H13 | 1.089 |
| C1-H14 | 1.091 |
| C2-H15 | 1.090 |
| C2-H16 | 1.093 |
| C3-H17 | 1.092 |
| C3-H18 | 1.094 |
| C4-H19 | 1.092 |
| O5-H20 | 0.963 |
| C6-H21 | 1.091 |
| O7-H22 | 0.965 |
| N8-H23 | 1.007 |
| C10-H24 | 1.087 |
| C10-H25 | 1.088 |
| C10-H26 | 1.087 |

| angle | value (degrees) |
| --- | --- |
| C1-C2-C3 | 112.1 |
| C2-C3-C4 | 112.7 |
| C3-C4-O5 | 112.2 |
| C3-C4-C6 | 112.1 |
| O5-C4-C6 | 109.1 |
| C4-C6-O7 | 107.4 |
| C4-C6-N8 | 109.0 |
| O7-C6-N8 | 111.8 |
| C6-N8-C9 | 118.7 |
| N8-C9-C10 | 116.6 |
| N8-C9-O11 | 121.2 |
| C10-C9-O11 | 122.2 |

### NCCNC(=O)c1cccc(Cl)c1

| bond | length (Å) |
| --- | --- |
| N1-C2 | 1.464 |
| C2-C3 | 1.516 |
| C3-N4 | 1.445 |
| N4-C5 | 1.354 |
| C5=O6 | 1.221 |
| C5-C7 | 1.500 |
| C7:C8 | 1.393 |
| C8:C9 | 1.388 |
| C9:C10 | 1.391 |
| C10:C11 | 1.388 |
| C11-Cl12 | 1.732 |
| C11:C13 | 1.388 |
| C13:C7 | 1.394 |
| N1-H14 | 1.010 |
| N1-H15 | 1.012 |
| C2-H16 | 1.094 |
| C2-H17 | 1.090 |
| C3-H18 | 1.095 |
| C3-H19 | 1.088 |
| N4-H20 | 1.007 |
| C8-H21 | 1.080 |
| C9-H22 | 1.080 |
| C10-H23 | 1.080 |
| C13-H24 | 1.080 |

| angle | value (degrees) |
| --- | --- |
| N1-C2-C3 | 109.4 |
| C2-C3-N4 | 109.0 |
| C3-N4-C5 | 120.9 |
| N4-C5-O6 | 122.6 |
| N4-C5-C7 | 116.0 |
| O6-C5-C7 | 121.4 |
| C5-C7-C8 | 117.6 |
| C5-C7-C13 | 122.4 |
| C8-C7-C13 | 119.9 |
| C7-C8-C9 | 120.1 |
| C8-C9-C10 | 120.5 |
| C9-C10-C11 | 118.9 |
| C10-C11-Cl12 | 119.4 |
| C10-C11-C13 | 121.4 |

### CS(=O)(=O)[C@@H]1CCC[C@H](/N=N/c2ccccc2)O1

| bond | length (Å) |
| --- | --- |
| C1-S2 | 1.763 |
| S2=O3 | 1.435 |
| S2=O4 | 1.432 |
| S2-C5 | 1.800 |
| C5-C6 | 1.518 |
| C6-C7 | 1.526 |
| C7-C8 | 1.525 |
| C8-C9 | 1.518 |
| C9-N10 | 1.456 |
| N10=N11 | 1.245 |
| N11-C12 | 1.428 |
| C12:C13 | 1.390 |
| C13:C14 | 1.391 |
| C14:C15 | 1.389 |
| C15:C16 | 1.395 |
| C16:C17 | 1.386 |
| C9-O18 | 1.416 |
| O18-C5 | 1.408 |
| C17:C12 | 1.396 |
| C1-H19 | 1.085 |
| C1-H20 | 1.086 |
| C1-H21 | 1.088 |
| C5-H22 | 1.098 |
| C6-H23 | 1.091 |
| C6-H24 | 1.089 |
| C7-H25 | 1.093 |
| C7-H26 | 1.089 |
| C8-H27 | 1.092 |
| C8-H28 | 1.090 |
| C9-H29 | 1.097 |
| C13-H30 | 1.081 |
| C14-H31 | 1.080 |
| C15-H32 | 1.081 |
| C16-H33 | 1.081 |
| C17-H34 | 1.080 |

| angle | value (degrees) |
| --- | --- |
| C1-S2-O3 | 109.1 |
| C1-S2-O4 | 108.4 |
| C1-S2-C5 | 103.3 |
| O3-S2-O4 | 120.1 |
| O3-S2-C5 | 105.9 |
| O4-S2-C5 | 108.8 |
| S2-C5-C6 | 109.5 |
| S2-C5-O18 | 106.8 |
| C6-C5-O18 | 112.6 |
| C5-C6-C7 | 108.9 |
| C6-C7-C8 | 110.2 |
| C7-C8-C9 | 109.5 |
| C8-C9-N10 | 110.2 |
| C8-C9-O18 | 111.1 |